**Bond dissociation enthalpy by substituent, calculated (gas phase, 298.15 K, machine-learned potential, ±2 kJ/mol)**

substituent        molecule                product                           bond dissociation enthalpy (kJ/mol)
trimethylsilyl     COC(C)(OC)[Si](C)(C)C   [CH2]OC(C)(OC)[Si](C)(C)C + [H]   397.9
silyl              COC(C)([SiH3])OC        [CH2]OC(C)([SiH3])OC + [H]        400.9
isopropyl          COC(C)(OC)C(C)C         [CH2]OC(C)(OC)C(C)C + [H]         401.1
dimethylphosphino  COC(C)(OC)P(C)C         [CH2]OC(C)(OC)P(C)C + [H]         401.6
ethyl              CCC(C)(OC)OC            [CH2]OC(C)(CC)OC + [H]            401.6
4-methoxyphenyl    COc1ccc(C(C)(OC)OC)cc1  [CH2]OC(C)(OC)c1ccc(OC)cc1 + [H]  402.6
phenyl             COC(C)(OC)c1ccccc1      [CH2]OC(C)(OC)c1ccccc1 + [H]      403.0
propargyl          C#CCC(C)(OC)OC          C#CCC(C)(O[CH2])OC + [H]          403.5
4-fluorophenyl     COC(C)(OC)c1ccc(F)cc1   [CH2]OC(C)(OC)c1ccc(F)cc1 + [H]   403.5
2-furyl            COC(C)(OC)c1ccco1       [CH2]OC(C)(OC)c1ccco1 + [H]       403.6
2-thienyl          COC(C)(OC)c1cccs1       [CH2]OC(C)(OC)c1cccs1 + [H]       404.1
carboxymethyl      COC(C)(CC(=O)O)OC       [CH2]OC(C)(CC(=O)O)OC + [H]       404.4
mercapto           COC(C)(S)OC             [CH2]OC(C)(S)OC + [H]             405.5
cyanomethyl        COC(C)(CC#N)OC          [CH2]OC(C)(CC#N)OC + [H]          405.6
acetamido          COC(C)(NC(C)=O)OC       [CH2]OC(C)(NC(C)=O)OC + [H]       405.7
cyano              COC(C)(C#N)OC           [CH2]OC(C)(C#N)OC + [H]           407.0
chloro             COC(C)(Cl)OC            [CH2]OC(C)(Cl)OC + [H]            409.7
bromo              COC(C)(Br)OC            [CH2]OC(C)(Br)OC + [H]            411.0
phenoxy            COC(C)(OC)Oc1ccccc1     [CH2]OC(C)(OC)Oc1ccccc1 + [H]     412.4
nitro              COC(C)(OC)[N+](=O)[O-]  [CH2]OC(C)(OC)[N+](=O)[O-] + [H]  412.9